# Bond lengths and angles of C#C/C=C/C(=O)OCCC=C (calculated, gas phase, atoms numbered as in the SMILES, hydrogens last)

bond: length (Å)
C1#C2: 1.207
C2-C3: 1.421
C3=C4: 1.340
C4-C5: 1.478
C5=O6: 1.207
C5-O7: 1.343
O7-C8: 1.438
C8-C9: 1.519
C9-C10: 1.497
C10=C11: 1.332

angle: value (degrees)
C1-C2-C3: 178.7
C2-C3-C4: 123.4
C3-C4-C5: 119.6
C4-C5-O6: 125.3
C4-C5-O7: 110.5
O6-C5-O7: 124.2
C5-O7-C8: 115.5
O7-C8-C9: 111.1
C8-C9-C10: 110.5
C9-C10-C11: 124.2